Electron affinities of radicals, calculated (isolated molecules, 298.15 K, from a machine-learned potential, ±1.9 kJ/mol):

radical: anion; electron affinity (kJ/mol)
- CN(C)C1CO[C](C(=O)O)C1: CN(C)C1CO[C-](C(=O)O)C1; 114.1
- O=C[C](F)C=CS: O=C[C-](F)C=CS; 198.3
- O=CC(F)C=C[S]: O=CC(F)C=C[S-]; 277.6
- Cc1cocc1[O]: Cc1cocc1[O-]; 168.0
- [O]C(=O)CC1=CC1F: O=C([O-])CC1=CC1F; 368.8
- O=C(O)[CH]C1=CC1F: O=C(O)[CH-]C1=CC1F; 243.9
- [O]C(=CC1CCC1)Cc1ccc(F)cc1: [O-]C(=CC1CCC1)Cc1ccc(F)cc1; 201.9
- N[CH]C(=O)NCc1ccccc1: N[CH-]C(=O)NCc1ccccc1; 117.2
- NCC(=O)[N]Cc1ccccc1: NCC(=O)[N-]Cc1ccccc1; 288.5